# Reaction enthalpies from bond strengths, computed (isolated molecules, 298.15 K, bond dissociation enthalpies in kcal/mol, machine-learned potential, ±0.5 kcal/mol)

Nc1cc(N)[nH]n1 + bromine (BrBr) -> NBr + Nc1cc(Br)[nH]n1; broken N-C in Nc1cc(N)[nH]n1 108.5, Br-Br in bromine (BrBr) 46.0; formed N-Br in NBr 52.1, C-Br in Nc1cc(Br)[nH]n1 85.8; ΔH 154.5 - 137.9 = 16.6 kcal/mol